# Electron affinities of radicals (calculated, isolated molecules, 298.15 K, from a machine-learned potential, ±0.5 kcal/mol)

{"radical": "CC(=O)C1C[C](N)C(=O)O1", "anion": "CC(=O)C1C[C-](N)C(=O)O1", "electron_affinity_kcal_per_mol": 34.7}
{"radical": "CC(=O)C1C[C](N(C)C)C(=O)O1", "anion": "CC(=O)C1C[C-](N(C)C)C(=O)O1", "electron_affinity_kcal_per_mol": 34.9}
{"radical": "CC(=O)C1CC([NH])C(=O)O1", "anion": "CC(=O)C1CC([NH-])C(=O)O1", "electron_affinity_kcal_per_mol": 41.4}
{"radical": "CC(=O)C1C[C](C(N)=O)OC1=O", "anion": "CC(=O)C1C[C-](C(N)=O)OC1=O", "electron_affinity_kcal_per_mol": 41.4}
{"radical": "CC(=O)[C]1CC(C)C(=O)O1", "anion": "CC(=O)[C-]1CC(C)C(=O)O1", "electron_affinity_kcal_per_mol": 41.5}
{"radical": "CC(=O)[C]1CC(N(C)C)C(=O)O1", "anion": "CC(=O)[C-]1CC(N(C)C)C(=O)O1", "electron_affinity_kcal_per_mol": 43.1}
{"radical": "CC(=O)[C]1CC(N)C(=O)O1", "anion": "CC(=O)[C-]1CC(N)C(=O)O1", "electron_affinity_kcal_per_mol": 44.0}
{"radical": "C[C]1CC(C(C)=O)OC1=O", "anion": "CC(=O)C1C[C-](C)C(=O)O1", "electron_affinity_kcal_per_mol": 44.4}
{"radical": "CC(=O)[C]1CC(C(C)=O)C(=O)O1", "anion": "CC(=O)[C-]1CC(C(C)=O)C(=O)O1", "electron_affinity_kcal_per_mol": 46.2}
{"radical": "CC(=O)[C]1CC(C=O)C(=O)O1", "anion": "CC(=O)[C-]1CC(C=O)C(=O)O1", "electron_affinity_kcal_per_mol": 46.8}
{"radical": "CC(=O)C1C[C](C=O)OC1=O", "anion": "CC(=O)C1C[C-](C=O)OC1=O", "electron_affinity_kcal_per_mol": 48.4}
{"radical": "CC(=O)[C]1CC(Cl)C(=O)O1", "anion": "CC(=O)[C-]1CC(Cl)C(=O)O1", "electron_affinity_kcal_per_mol": 49.2}
{"radical": "CC(=O)[C]1CC(S(C)(=O)=O)C(=O)O1", "anion": "CC(=O)[C-]1CC(S(C)(=O)=O)C(=O)O1", "electron_affinity_kcal_per_mol": 50.4}
{"radical": "CC(=O)C1C[C](Cl)C(=O)O1", "anion": "CC(=O)C1C[C-](Cl)C(=O)O1", "electron_affinity_kcal_per_mol": 52.9}
{"radical": "[CH2]C(=O)C1CC(C(C)(C)C)OC1=O", "anion": "[CH2-]C(=O)C1CC(C(C)(C)C)OC1=O", "electron_affinity_kcal_per_mol": 53.2}
{"radical": "[CH2]C(=O)C1CC(C)C(=O)O1", "anion": "[CH2-]C(=O)C1CC(C)C(=O)O1", "electron_affinity_kcal_per_mol": 55.7}
{"radical": "[CH2]C(=O)C1CC(N(C)C)C(=O)O1", "anion": "[CH2-]C(=O)C1CC(N(C)C)C(=O)O1", "electron_affinity_kcal_per_mol": 57.5}
{"radical": "[CH2]C(=O)C1CC(C(C)=O)OC1=O", "anion": "[CH2-]C(=O)C1CC(C(C)=O)OC1=O", "electron_affinity_kcal_per_mol": 58.2}
{"radical": "[CH2]C(=O)C1CC(N)OC1=O", "anion": "[CH2-]C(=O)C1CC(N)OC1=O", "electron_affinity_kcal_per_mol": 58.3}
{"radical": "[CH2]C(=O)C1CC(Cl)OC1=O", "anion": "[CH2-]C(=O)C1CC(Cl)OC1=O", "electron_affinity_kcal_per_mol": 59.1}
{"radical": "[CH2]C(=O)C1CC(N)C(=O)O1", "anion": "[CH2-]C(=O)C1CC(N)C(=O)O1", "electron_affinity_kcal_per_mol": 61.0}
{"radical": "[CH2]C(=O)C1CC(C(C)=O)C(=O)O1", "anion": "[CH2-]C(=O)C1CC(C(C)=O)C(=O)O1", "electron_affinity_kcal_per_mol": 61.6}
{"radical": "[CH2]C(=O)C1CC(C=O)C(=O)O1", "anion": "[CH2-]C(=O)C1CC(C=O)C(=O)O1", "electron_affinity_kcal_per_mol": 62.5}
{"radical": "[CH2]C(=O)C1CC(Cl)C(=O)O1", "anion": "[CH2-]C(=O)C1CC(Cl)C(=O)O1", "electron_affinity_kcal_per_mol": 62.7}
{"radical": "[CH2]C(=O)C1CC(C=O)OC1=O", "anion": "[CH2-]C(=O)C1CC(C=O)OC1=O", "electron_affinity_kcal_per_mol": 62.7}
{"radical": "CC(=O)[C]1CC(C(C)(C)C)OC1=O", "anion": "CC(=O)[C-]1CC(C(C)(C)C)OC1=O", "electron_affinity_kcal_per_mol": 64.5}
{"radical": "[CH2]S(=O)(=O)C1CC(C(C)=O)OC1=O", "anion": "[CH2-]S(=O)(=O)C1CC(C(C)=O)OC1=O", "electron_affinity_kcal_per_mol": 65.2}
{"radical": "CC(=O)[C]1CC(N)OC1=O", "anion": "CC(=O)[C-]1CC(N)OC1=O", "electron_affinity_kcal_per_mol": 65.3}
{"radical": "[CH2]C(=O)C1CC(S(C)(=O)=O)C(=O)O1", "anion": "[CH2-]C(=O)C1CC(S(C)(=O)=O)C(=O)O1", "electron_affinity_kcal_per_mol": 65.4}
{"radical": "[CH2]C(=O)C1CC(C(N)=O)OC1=O", "anion": "[CH2-]C(=O)C1CC(C(N)=O)OC1=O", "electron_affinity_kcal_per_mol": 66.8}
{"radical": "CC(=O)[C]1CC(C(N)=O)OC1=O", "anion": "CC(=O)[C-]1CC(C(N)=O)OC1=O", "electron_affinity_kcal_per_mol": 71.3}
{"radical": "CC(=O)[C]1CC(C(C)=O)OC1=O", "anion": "CC(=O)[C-]1CC(C(C)=O)OC1=O", "electron_affinity_kcal_per_mol": 72.2}
{"radical": "CC(=O)[C]1CC(C=O)OC1=O", "anion": "CC(=O)[C-]1CC(C=O)OC1=O", "electron_affinity_kcal_per_mol": 72.2}
{"radical": "CC(=O)[C]1CC(Cl)OC1=O", "anion": "CC(=O)[C-]1CC(Cl)OC1=O", "electron_affinity_kcal_per_mol": 73.1}
{"radical": "CC(=O)C1C[C](C=O)C(=O)O1", "anion": "CC(=O)C1C[C-](C=O)C(=O)O1", "electron_affinity_kcal_per_mol": 74.6}
{"radical": "CC(=O)C1C[C](S(C)(=O)=O)C(=O)O1", "anion": "CC(=O)C1C[C-](S(C)(=O)=O)C(=O)O1", "electron_affinity_kcal_per_mol": 77.2}
{"radical": "CC(=O)C1CC(C([NH])=O)OC1=O", "anion": "CC(=O)C1CC(C([NH-])=O)OC1=O", "electron_affinity_kcal_per_mol": 84.6}